Calculated heats of reaction (isolated molecules, 298.15 K, machine-learned potential, ±2 kJ/mol):

reaction	ΔH (kJ/mol)
C#CCCB(C)C + ClCl → C#CCC(Cl)B(C)C + Cl	-126
C=C(C)CB(C)C + ClCl → C=C(C)C(Cl)B(C)C + Cl	-120
C=C(C)CB(C)C + [H][H] → CB(C)CC(C)C	-113
C=CCCB(C)C + C=CC=C → CB(C)CCC1CC=CCC1	-165
C=CCCB(C)C + Cl → CB(C)CCCCCl	-63